## Isomers (computed, gas phase, 298.15 K)

### C11H11NO4 (±1.1 kJ/mol)

isomer	relative enthalpy (kJ/mol)
COC(=O)C/C=C\c1cccc([N+](=O)[O-])c1	5
COC(=O)C/C=C/c1cccc([N+](=O)[O-])c1	0

### C10H13NO2 (±2 kJ/mol)

isomer	relative enthalpy (kJ/mol)
CC(C)(C[N+](=O)[O-])c1ccccc1	247
C=C[C@H](OC/C=C/CC#N)C(C)=O	210
OC(O)(CC1CC1)c1ccncc1	87
O=C[C@H](CCCO)c1ccncc1	72
COCC(=O)Cc1ccc(N)cc1	65
CO[C@H](NC(C)=O)c1ccccc1	0

### C6H10O3 (±0.8 kJ/mol)

isomer	relative enthalpy (kJ/mol)
CC[C@H]1C[C@@H](O)OC1=O	4
CC[C@H]1C[C@H](O)OC1=O	0

### C11H18OS2 (±1 kJ/mol)

isomer	relative enthalpy (kJ/mol)
C1CC[C@@H]2OC[C@H]3SCC[C@H]3S[C@@H]2C1	10
C1CC[C@H]2S[C@@H]3CCS[C@H]3CO[C@@H]2C1	9
C1CC[C@H]2S[C@H]3CCS[C@@H]3CO[C@@H]2C1	7
C1CC[C@H]2S[C@H]3CCS[C@H]3CO[C@@H]2C1	0

### C12H15BrN2OS (±1.1 kJ/mol)

isomer	relative enthalpy (kJ/mol)
OC[C@]1(Br)C[C@H](/C=C\c2ccccn2)NCS1	12
OC[C@]1(Br)C[C@@H](/C=C\c2ccccn2)NCS1	11
OC[C@]1(Br)C[C@H](/C=C/c2ccccn2)NCS1	0

### C14H20F3NOS2 (±1.3 kJ/mol)

isomer	relative enthalpy (kJ/mol)
C#C[C@H]1CC[C@H](CN)[C@@]2(OC(F)(F)F)CCS[C@]2(SC)C1	17
C#C[C@H]1CC[C@@H](CN)[C@]2(OC(F)(F)F)CCS[C@]2(SC)C1	6
C#C[C@H]1CC[C@H](CN)[C@@]2(OC(F)(F)F)CCS[C@@]2(SC)C1	5
C#C[C@H]1CC[C@H](CN)[C@]2(OC(F)(F)F)CCS[C@@]2(SC)C1	0

### C11H13F2NO2 (±1.1 kJ/mol)

isomer	relative enthalpy (kJ/mol)
CO/C(CC(F)F)=N\COc1ccccc1	19
CO/C(CC(F)F)=N/COc1ccccc1	0

### C10H20N2S (±1 kJ/mol)

isomer	relative enthalpy (kJ/mol)
NN[C@H]1CCCC[C@H]2CSCC[C@H]21	7
NN[C@H]1CCCC[C@H]2CSCC[C@@H]21	6
NN[C@H]1CCCC[C@@H]2CSCC[C@H]21	2
NN[C@H]1CCCC[C@@H]2CSCC[C@@H]21	0